**Calculated vibrations of N#Cc1ccc([C@H]2C=C[C@@H](CF)C=C2)cc1, C14H12FN (isolated molecules, harmonic)**

Frequencies (harmonic, cm-1): 32, 47, 58, 100, 106, 151, 156, 229, 278, 282, 302, 358, 407, 430, 476, 506, 546, 570, 573, 583, 617, 655, 736, 742, 757, 780, 851, 857, 864, 882, 921, 940, 956, 975, 996, 997, 1001, 1020, 1041, 1062, 1112, 1130, 1136, 1188, 1199, 1217, 1223, 1224, 1261, 1268, 1299, 1325, 1350, 1356, 1380, 1413, 1416, 1442, 1451, 1515, 1545, 1612, 1657, 1690, 1736, 2280, 2984, 3011, 3054, 3111, 3151, 3152, 3173, 3175, 3179, 3191, 3208, 3208
Zero-point energy: 139.9 kcal/mol
Entropy at 298.15 K (vibrations below 60 cm^-1 counted as 60): 488.6 J/(mol K)
Rotational constants (GHz): 1.201, 0.281, 0.249